# Bond dissociation enthalpies, calculated (isolated molecules, 298.15 K, from a machine-learned potential, ±1.9 kJ/mol)

## CC(=O)C=CC[SiH3]

bond	radicals formed	bond dissociation enthalpy (kJ/mol)
C-H	CC(=O)[C]=CC[SiH3] + [H] (hydrogen atom)	463
C-H	CC(=O)C=[C]C[SiH3] + [H] (hydrogen atom)	446
C-C	[CH]=CC(C)=O + [CH2][SiH3]	417
C-C	C[C]=O (acetyl radical) + [CH]=CC[SiH3]	406
C-H	[CH2]C(=O)C=CC[SiH3] + [H] (hydrogen atom)	402
Si-H	CC(=O)C=CC[SiH2] + [H] (hydrogen atom)	386
C-H	CC(=O)C=C[CH][SiH3] + [H] (hydrogen atom)	352
C-C	[CH3] (methyl radical) + O=[C]C=CC[SiH3]	351
C-Si	[CH2]C=CC(C)=O + [SiH3]	293

## NC(=O)c1cc(F)no1

bond	radicals formed	bond dissociation enthalpy (kJ/mol)
C-F	NC(=O)c1c[c]no1 + [F] (fluorine atom)	533
C-H	NC(=O)c1[c]c(F)no1 + [H] (hydrogen atom)	520
N-H	[NH]C(=O)c1cc(F)no1 + [H] (hydrogen atom)	484
C-C	N[C]=O + Fc1c[c]on1	448
C-N	[NH2] (amino radical) + O=[C]c1cc(F)no1	434